# Proton affinities, computed (isolated molecules, 298.15 K, ±0.02 eV)

## NCC(=O)C1CCSC1

| ion formed | atom | proton affinity (eV) |
| --- | --- | --- |
| [NH3+]CC(=O)C1CCSC1 | N | 9.550 |
| NCC(=O)C1CC[SH+]C1 | S | 9.000 |

## OCc1cc2ccc(O)cc2o1

| ion formed | atom | proton affinity (eV) |
| --- | --- | --- |
| OCc1cc2ccc([OH2+])cc2o1 | O | 7.846 |

## COC(=O)c1cc2ccccc2o1

| ion formed | atom | proton affinity (eV) |
| --- | --- | --- |
| COC(=[OH+])c1cc2ccccc2o1 | O | 8.956 |
| C[OH+]C(=O)c1cc2ccccc2o1 | O | 8.018 |

## FC(F)(F)CCC(S)CBr

| ion formed | atom | proton affinity (eV) |
| --- | --- | --- |
| FC(F)(F)CCC([SH2+])CBr | S | 8.129 |

## CC(=O)NC1CC(F)CO1

| ion formed | atom | proton affinity (eV) |
| --- | --- | --- |
| CC(=[OH+])NC1CC(F)CO1 | O | 9.491 |